Bond strengths, computed (gas phase, 298.15 K, ±2 kJ/mol):

CC(=O)NC1CC(CO)CO1

bond	radicals formed	bond dissociation enthalpy (kJ/mol)
C-C	methyl radical ([CH3]) + O=[C]NC1CC(CO)CO1	369
C-N	acetyl radical (C[C]=O) + [NH]C1CC(CO)CO1	401
C-N	CC([NH])=O + OCC1C[CH]OC1	397
C-C	CC(=O)NC1C[CH]CO1 + [CH2]O	359
C-O	[CH2]C1COC(NC(C)=O)C1 + hydroxyl radical ([OH])	395
C-H	[CH2]C(=O)NC1CC(CO)CO1 + hydrogen atom ([H])	415
N-H	CC(=O)[N]C1CC(CO)CO1 + hydrogen atom ([H])	447
C-H	CC(=O)N[C]1CC(CO)CO1 + hydrogen atom ([H])	389
C-H	CC(=O)NC1[CH]C(CO)CO1 + hydrogen atom ([H])	406
C-H	CC(=O)NC1C[C](CO)CO1 + hydrogen atom ([H])	411
C-H	CC(=O)NC1CC([CH]O)CO1 + hydrogen atom ([H])	397
O-H	CC(=O)NC1CC(C[O])CO1 + hydrogen atom ([H])	445
C-H	CC(=O)NC1CC(CO)[CH]O1 + hydrogen atom ([H])	387

C=CCCC(O)C#N

bond	radicals formed	bond dissociation enthalpy (kJ/mol)
C-C	vinyl radical ([CH]=C) + [CH2]CC(O)C#N	423
C-C	allyl radical ([CH2]C=C) + [CH2]C(O)C#N	326
C-C	[CH2]CC=C + N#C[CH]O	334
C-O	C=CCC[CH]C#N + hydroxyl radical ([OH])	359
C-C	C=CCC[CH]O + [C]#N	478
C-H	[CH]=CCCC(O)C#N + hydrogen atom ([H])	468
C-H	C=[C]CCC(O)C#N + hydrogen atom ([H])	452
C-H	C=C[CH]CC(O)C#N + hydrogen atom ([H])	363
C-H	C=CC[CH]C(O)C#N + hydrogen atom ([H])	426
C-H	C=CCC[C](O)C#N + hydrogen atom ([H])	364
O-H	C=CCCC([O])C#N + hydrogen atom ([H])	451

NC(=O)c1cccc(C=CCC(=O)O)c1

bond	radicals formed	bond dissociation enthalpy (kJ/mol)
C-N	amino radical ([NH2]) + O=[C]c1cccc(C=CCC(=O)O)c1	418
C-C	N[C]=O + O=C(O)CC=Cc1c[c]ccc1	428
C-C	NC(=O)c1c[c]ccc1 + [CH]=CCC(=O)O	498
C-C	[CH]=Cc1cccc(C(N)=O)c1 + [CH2]C(=O)O	413
C-C	[CH2]C=Cc1cccc(C(N)=O)c1 + O=[C]O	314
C-O	NC(=O)c1cccc(C=CC[C]=O)c1 + hydroxyl radical ([OH])	465
N-H	[NH]C(=O)c1cccc(C=CCC(=O)O)c1 + hydrogen atom ([H])	470
C-H	NC(=O)c1[c]ccc(C=CCC(=O)O)c1 + hydrogen atom ([H])	473
C-H	NC(=O)c1c[c]cc(C=CCC(=O)O)c1 + hydrogen atom ([H])	472
C-H	NC(=O)c1cc[c]c(C=CCC(=O)O)c1 + hydrogen atom ([H])	473
C-H	NC(=O)c1cccc([C]=CCC(=O)O)c1 + hydrogen atom ([H])	442
C-H	NC(=O)c1cccc(C=[C]CC(=O)O)c1 + hydrogen atom ([H])	459
C-H	NC(=O)c1cccc(C=C[CH]C(=O)O)c1 + hydrogen atom ([H])	331
O-H	NC(=O)c1cccc(C=CCC([O])=O)c1 + hydrogen atom ([H])	466
C-H	NC(=O)c1[c]c(C=CCC(=O)O)ccc1 + hydrogen atom ([H])	459

CCS(=O)(=O)NCC(F)(F)F

bond	radicals formed	bond dissociation enthalpy (kJ/mol)
C-C	methyl radical ([CH3]) + [CH2]S(=O)(=O)NCC(F)(F)F	389
C-S	ethyl radical ([CH2]C) + O=[S](=O)NCC(F)(F)F	316
N-S	CC[S](=O)=O + [NH]CC(F)(F)F	313
C-N	CCS([NH])(=O)=O + [CH2]C(F)(F)F	371
C-C	[CH2]NS(=O)(=O)CC + F[C](F)F	393
C-F	CCS(=O)(=O)NC[C](F)F + fluorine atom ([F])	535
C-H	[CH2]CS(=O)(=O)NCC(F)(F)F + hydrogen atom ([H])	423
C-H	C[CH]S(=O)(=O)NCC(F)(F)F + hydrogen atom ([H])	418
N-H	CCS(=O)(=O)[N]CC(F)(F)F + hydrogen atom ([H])	424
C-H	CCS(=O)(=O)N[CH]C(F)(F)F + hydrogen atom ([H])	403

NC1CCCC(c2ccccc2)O1

bond	radicals formed	bond dissociation enthalpy (kJ/mol)
C-N	amino radical ([NH2]) + [CH]1CCCC(c2ccccc2)O1	378
C-C	NC1CCC[CH]O1 + phenyl radical ([c]1ccccc1)	419
N-H	[NH]C1CCCC(c2ccccc2)O1 + hydrogen atom ([H])	430
C-H	N[C]1CCCC(c2ccccc2)O1 + hydrogen atom ([H])	394
C-H	NC1[CH]CCC(c2ccccc2)O1 + hydrogen atom ([H])	422
C-H	NC1C[CH]CC(c2ccccc2)O1 + hydrogen atom ([H])	413
C-H	NC1CC[CH]C(c2ccccc2)O1 + hydrogen atom ([H])	422
C-H	NC1CCC[C](c2ccccc2)O1 + hydrogen atom ([H])	355
C-H	NC1CCCC(c2[c]cccc2)O1 + hydrogen atom ([H])	471
C-H	NC1CCCC(c2c[c]ccc2)O1 + hydrogen atom ([H])	470
C-H	NC1CCCC(c2cc[c]cc2)O1 + hydrogen atom ([H])	472

C(#Cc1nccnn1)C=Cc1ncccn1

bond	radicals formed	bond dissociation enthalpy (kJ/mol)
C-C	[C]#CC=Cc1ncccn1 + [c]1nccnn1	554
C-C	[C]#Cc1nccnn1 + [CH]=Cc1ncccn1	596
C-C	[CH]=CC#Cc1nccnn1 + [c]1ncccn1	495
C-H	C(#Cc1n[c]cnn1)C=Cc1ncccn1 + hydrogen atom ([H])	439
C-H	C(#Cc1nc[c]nn1)C=Cc1ncccn1 + hydrogen atom ([H])	459
C-H	[C](C#Cc1nccnn1)=Cc1ncccn1 + hydrogen atom ([H])	421
C-H	[C](=CC#Cc1nccnn1)c1ncccn1 + hydrogen atom ([H])	480
C-H	C(#Cc1nccnn1)C=Cc1n[c]ccn1 + hydrogen atom ([H])	445
C-H	C(#Cc1nccnn1)C=Cc1nc[c]cn1 + hydrogen atom ([H])	480

COC(=O)c1cccc(C=CCC(=O)O)c1

bond	radicals formed	bond dissociation enthalpy (kJ/mol)
C-O	methyl radical ([CH3]) + [O]C(=O)c1cccc(C=CCC(=O)O)c1	367
C-O	methoxy radical (C[O]) + O=[C]c1cccc(C=CCC(=O)O)c1	421
C-C	CO[C]=O + O=C(O)CC=Cc1c[c]ccc1	451
C-C	COC(=O)c1c[c]ccc1 + [CH]=CCC(=O)O	490
C-C	[CH]=Cc1cccc(C(=O)OC)c1 + [CH2]C(=O)O	405
C-C	[CH2]C=Cc1cccc(C(=O)OC)c1 + O=[C]O	307
C-O	COC(=O)c1cccc(C=CC[C]=O)c1 + hydroxyl radical ([OH])	457
C-H	[CH2]OC(=O)c1cccc(C=CCC(=O)O)c1 + hydrogen atom ([H])	415
C-H	COC(=O)c1[c]ccc(C=CCC(=O)O)c1 + hydrogen atom ([H])	477
C-H	COC(=O)c1c[c]cc(C=CCC(=O)O)c1 + hydrogen atom ([H])	472
C-H	COC(=O)c1cc[c]c(C=CCC(=O)O)c1 + hydrogen atom ([H])	470
C-H	COC(=O)c1cccc([C]=CCC(=O)O)c1 + hydrogen atom ([H])	439
C-H	COC(=O)c1cccc(C=[C]CC(=O)O)c1 + hydrogen atom ([H])	460
C-H	COC(=O)c1cccc(C=C[CH]C(=O)O)c1 + hydrogen atom ([H])	323
O-H	COC(=O)c1cccc(C=CCC([O])=O)c1 + hydrogen atom ([H])	460
C-H	COC(=O)c1[c]c(C=CCC(=O)O)ccc1 + hydrogen atom ([H])	477

NC(Br)C(=O)NC[N+](=O)[O-]

bond	radicals formed	bond dissociation enthalpy (kJ/mol)
C-N	amino radical ([NH2]) + O=C([CH]Br)NC[N+](=O)[O-]	352
C-Br	N[CH]C(=O)NC[N+](=O)[O-] + bromine atom ([Br])	222
C-C	N[CH]Br + O=[C]NC[N+](=O)[O-]	359
C-N	NC(Br)[C]=O + [NH]C[N+](=O)[O-]	409
C-N	[NH]C(=O)C(N)Br + [CH2][N+](=O)[O-]	403
N-H	[NH]C(Br)C(=O)NC[N+](=O)[O-] + hydrogen atom ([H])	431
C-H	N[C](Br)C(=O)NC[N+](=O)[O-] + hydrogen atom ([H])	352
N-H	NC(Br)C(=O)[N]C[N+](=O)[O-] + hydrogen atom ([H])	471
C-H	NC(Br)C(=O)N[CH][N+](=O)[O-] + hydrogen atom ([H])	385
C-N	[CH2]NC(=O)C(N)Br + O=[N+][O-]	226